**Conformers of CN[C@H]1CC[C@@H]1[C@@H](N)P(C)C (computed, gas phase, atoms numbered as in the SMILES, hydrogens last, ±0.1 kcal/mol)**

conformer: shape | relative energy (kcal/mol)
- 1: C1-N2-C3-C4 72°; C5-C6-C7-N8 64°; C6-C7-N8-H23 52°; C6-C7-P9-C10 -82° | 0.00
- 2: C1-N2-C3-C4 73°; C5-C6-C7-N8 75°; C6-C7-N8-H23 -167°; C6-C7-P9-C10 -65° | 1.52
- 3: C1-N2-C3-C4 74°; C5-C6-C7-N8 -57°; C6-C7-N8-H23 61°; C6-C7-P9-C10 61° | 1.80
- 4: C1-N2-C3-C4 -175°; C5-C6-C7-N8 -55°; C6-C7-N8-H23 -171°; C6-C7-P9-C10 178° | 2.02
- 5: C1-N2-C3-C4 76°; C5-C6-C7-N8 -54°; C6-C7-N8-H23 -171°; C6-C7-P9-C10 -81° | 2.44